## Computed conformers of CC(=O)Nc1nccc(N(C)C)n1 (isolated molecules, atoms numbered as in the SMILES, hydrogens last, machine-learned potential, ±0.1 kcal/mol)

{"conformer": "1", "shape": "C1-C2-N4-C5 1°; C2-N4-C5-N6 0°; C8-C9-N10-C11 10°", "delta_e_kcal_per_mol": 0.00}
{"conformer": "2", "shape": "C1-C2-N4-C5 1°; C2-N4-C5-N6 180°; C8-C9-N10-C11 -11°", "delta_e_kcal_per_mol": 0.03}
{"conformer": "3", "shape": "C1-C2-N4-C5 180°; C2-N4-C5-N6 -176°; C8-C9-N10-C11 -8°", "delta_e_kcal_per_mol": 2.49}
{"conformer": "4", "shape": "C1-C2-N4-C5 -178°; C2-N4-C5-N6 8°; C8-C9-N10-C11 169°", "delta_e_kcal_per_mol": 5.03}
{"conformer": "5", "shape": "C1-C2-N4-C5 -179°; C2-N4-C5-N6 -8°; C8-C9-N10-C11 169°", "delta_e_kcal_per_mol": 5.19}